Proton affinities, computed (gas phase, 298.15 K, from a machine-learned potential, ±0.5 kcal/mol):

CCc1nnc(SC)o1

| ion formed | atom | proton affinity (kcal/mol) |
| --- | --- | --- |
| CCc1n[nH+]c(SC)o1 | N | 217.6 |
| CCc1[nH+]nc(SC)o1 | N | 216.8 |
| CCc1nnc([SH+]C)o1 | S | 181.3 |

C#Cc1ncccc1C

| ion formed | atom | proton affinity (kcal/mol) |
| --- | --- | --- |
| C#Cc1[nH+]cccc1C | N | 225.7 |

O=C[SiH2]OCOc1ccccc1

| ion formed | atom | proton affinity (kcal/mol) |
| --- | --- | --- |
| [OH+]=C[SiH2]OCOc1ccccc1 | O | 203.9 |
| O=C[SiH2]OC[OH+]c1ccccc1 | O | 203.8 |
| O=C[SiH2][OH+]COc1ccccc1 | O | 193.2 |